Computed reaction thermochemistry (gas phase, 298.15 K, machine-learned potential, ±0.02 eV):

| reaction | ΔH (eV) |
| --- | --- |
| NN1CC(Br)CC1=O + chlorine, ClCl → NN1CC(Cl)(Br)CC1=O + hydrogen chloride, Cl | -1.125 |
| NN1CC(Br)CC1=O → NN1C=CCC1=O + hydrogen bromide, Br | 0.615 |
| NN1CC(Br)CC1=O + hydrogen chloride, Cl → NN1CC(Cl)CC1=O + hydrogen bromide, Br | 0.076 |
| NN1CC(Br)CC1=O + chlorine, ClCl → NN1C(=O)CC(Br)C1Cl + hydrogen chloride, Cl | -1.412 |
| NN1CC(Br)CC1=O + ammonia, N → NC1CC(=O)N(N)C1 + hydrogen bromide, Br | 0.144 |